Vibrations, calculated (isolated molecules, harmonic):

O=C(C[C@H]1CC[C@@H]2SCC[C@@H]2C1)c1ccccc1, C16H20OS

Harmonic vibrations (cm^-1): 21, 33, 40, 83, 110, 114, 151, 182, 192, 231, 270, 291, 320, 344, 382, 408, 418, 432, 451, 483, 534, 559, 580, 624, 642, 672, 702, 703, 763, 764, 792, 810, 824, 860, 864, 879, 915, 941, 953, 972, 994, 998, 999, 1015, 1018, 1021, 1027, 1049, 1069, 1087, 1101, 1103, 1112, 1131, 1144, 1175, 1180, 1191, 1198, 1226, 1236, 1240, 1254, 1286, 1310, 1312, 1314, 1331, 1332, 1344, 1350, 1362, 1380, 1384, 1389, 1404, 1419, 1459, 1483, 1484, 1486, 1496, 1500, 1508, 1529, 1630, 1648, 1739, 3001, 3003, 3015, 3022, 3039, 3043, 3054, 3056, 3059, 3065, 3067, 3085, 3089, 3101, 3126, 3184, 3193, 3202, 3209, 3214
Zero-point energy: 205.3 kcal/mol
Entropy at 298.15 K (vibrations below 60 cm^-1 counted as 60): 531.9 J/(mol K)
Rotational constants (GHz): 1.299, 0.142, 0.133

O=C(C[C@H]1CCC[C@H](C(F)(F)F)C1)c1ccns1, C12H14F3NOS

Harmonic vibrations (cm^-1): 20, 27, 42, 53, 91, 117, 123, 172, 179, 207, 250, 260, 292, 322, 358, 383, 432, 451, 471, 483, 504, 542, 557, 590, 599, 631, 711, 718, 742, 784, 789, 808, 836, 850, 872, 886, 890, 925, 928, 968, 990, 1008, 1068, 1072, 1084, 1095, 1108, 1131, 1151, 1162, 1190, 1203, 1245, 1257, 1260, 1278, 1302, 1309, 1326, 1329, 1342, 1355, 1368, 1388, 1394, 1399, 1415, 1440, 1443, 1481, 1488, 1492, 1501, 1510, 1549, 1729, 3011, 3026, 3038, 3040, 3052, 3058, 3062, 3080, 3084, 3094, 3102, 3105, 3208, 3230
Zero-point energy: 157.1 kcal/mol
Entropy at 298.15 K (vibrations below 60 cm^-1 counted as 60): 541.4 J/(mol K)
Rotational constants (GHz): 0.676, 0.206, 0.180